# Isomers (computed, gas phase, 298.15 K)

## C10H18SSi (±0.9 kJ/mol)

isomer: relative enthalpy (kJ/mol)
CS[C@@H]1C=C[C@H]([Si](C)(C)C)C=C1: 2.8
CS[C@@H]1C=C[C@@H]([Si](C)(C)C)C=C1: 0.0

## C8H4N6O2 (±3 kJ/mol)

N#Cc1cc(Nc2cnoc2C=O)nnn1: 60.7
C#Cc1nncc(OC(=O)c2ncn[nH]2)n1: 0.0

## C4H8BrNO2S (±1.7 kJ/mol)

CS(=O)(=O)C/N=C/CBr: 125.9
C=CCS(=O)(=O)NCBr: 118.2
C/N=C(\Br)CS(C)(=O)=O: 107.2
CSCNC(=O)OCBr: 0.0

## C11H11N3O3 (±3 kJ/mol)

CN(C)c1cc2cnccc2c(O)c1[N+](=O)[O-]: 443.8
CN(C[N+](=O)[O-])C(=O)Cc1ccc(C#N)cc1: 397.4
[N-]=[N+]=NC(=O)CC(=O)OCCc1ccccc1: 255.7
CCc1ccccc1C(=O)Oc1noc(N)n1: 205.8
N#C[C@H]1CCO[C@H](NC(=O)c2ccccn2)O1: 180.6
CC(=O)Nc1ccc2nc(OC(C)=O)[nH]c2c1: 28.2
CC(=O)Nc1nc2ccc(OC(C)=O)cc2[nH]1: 8.8
COC(=O)c1ccc2nc(NC(C)=O)[nH]c2c1: 0.0